**Geometry (calculated, gas phase, Å, at the energy minimum)**

CC(C)(C)[C@H]1CCN[C@@H]2C[C@H]3OCC[C@H]3[C@@H]2[C@H]1Br, C15H26BrNO

Rotational constants (GHz): 0.461, 0.253, 0.231

44
CC(C)(C)[C@H]1CCN[C@@H]2C[C@H]3OCC[C@H]3[C@@H]2[C@H]1Br
C 1.837 -1.081 -2.001
C 0.332 -1.174 -2.275
C 0.081 -0.500 -3.627
C -0.062 -2.646 -2.387
C -0.441 -0.419 -1.156
C -1.889 -0.087 -1.517
C -2.656 0.676 -0.429
N -1.798 1.530 0.398
C -1.378 0.870 1.632
C -0.782 1.885 2.599
C 0.660 2.114 2.127
O 1.588 2.228 3.204
C 2.077 0.921 3.468
C 2.262 0.299 2.091
C 1.045 0.840 1.333
C -0.193 -0.076 1.401
C -0.262 -1.050 0.231
Br -1.629 -2.422 0.644
H 2.159 -0.038 -1.956
H 2.392 -1.569 -2.804
H 2.127 -1.565 -1.069
H 0.267 0.575 -3.575
H -0.938 -0.655 -3.977
H 0.755 -0.921 -4.374
H 0.193 -3.207 -1.489
H 0.466 -3.101 -3.226
H -1.132 -2.764 -2.559
H 0.054 0.553 -1.077
H -1.866 0.530 -2.414
H -2.443 -0.995 -1.764
H -3.202 -0.032 0.203
H -3.398 1.309 -0.915
H -2.311 2.363 0.649
H -2.216 0.324 2.085
H -0.750 1.455 3.602
H -1.361 2.807 2.656
H 0.752 3.023 1.536
H 1.351 0.348 4.059
H 2.993 1.019 4.044
H 2.293 -0.791 2.117
H 3.188 0.662 1.646
H 1.296 1.087 0.306
H -0.106 -0.682 2.310
H 0.646 -1.647 0.250

C[C@H](c1nocc1/C(F)=N/O)[C@@H]1CCc2ncccc2[C@H](O)CC1, C17H20FN3O3

Rotational constants (GHz): 0.479, 0.123, 0.118

44
C[C@H](c1nocc1/C(F)=N/O)[C@@H]1CCc2ncccc2[C@H](O)CC1
C -1.343 -0.280 -2.404
C -0.063 -0.571 -1.615
C -0.057 -2.031 -1.264
N -0.432 -2.446 -0.082
O -0.360 -3.843 -0.105
C 0.061 -4.226 -1.309
C 0.274 -3.146 -2.103
C 0.745 -3.185 -3.470
F 1.010 -4.410 -3.923
N 0.897 -2.149 -4.189
O 1.367 -2.472 -5.459
C 0.114 0.309 -0.368
C -0.057 1.786 -0.726
C 0.230 2.730 0.445
C -0.635 2.385 1.624
N -1.869 2.905 1.585
C -2.730 2.594 2.554
C -2.413 1.757 3.613
C -1.133 1.228 3.657
C -0.214 1.526 2.654
C 1.164 0.897 2.750
O 2.226 1.835 2.590
C 1.432 -0.262 1.795
C 1.480 0.033 0.297
H -2.212 -0.336 -1.747
H -1.469 -1.004 -3.208
H -1.310 0.711 -2.851
H 0.789 -0.405 -2.280
H 0.170 -5.284 -1.473
H 1.426 -1.609 -5.876
H -0.678 0.035 0.335
H 0.613 2.038 -1.554
H -1.077 1.970 -1.064
H 1.279 2.688 0.721
H -0.009 3.750 0.144
H -3.713 3.040 2.477
H -3.142 1.537 4.379
H -0.838 0.577 4.471
H 1.225 0.471 3.758
H 2.082 2.552 3.211
H 2.396 -0.678 2.097
H 0.677 -1.031 1.977
H 1.932 -0.843 -0.173
H 2.167 0.859 0.105

CN(C)COC(=O)OCc1ccc(Cl)cc1, C11H14ClNO3

Rotational constants (GHz): 0.741, 0.241, 0.207

30
CN(C)COC(=O)OCc1ccc(Cl)cc1
C -0.454 0.565 2.431
N 0.657 -0.086 3.105
C 1.838 0.760 3.147
C 0.917 -1.398 2.660
O 1.450 -1.456 1.289
C 0.564 -1.699 0.331
O -0.600 -1.977 0.477
O 1.191 -1.592 -0.845
C 0.327 -1.705 -1.995
C -0.371 -0.407 -2.274
C -1.683 -0.195 -1.853
C -2.316 1.019 -2.092
C -1.624 2.024 -2.754
Cl -2.405 3.538 -3.058
C -0.315 1.837 -3.180
C 0.303 0.618 -2.936
H -0.224 0.828 1.390
H -0.702 1.481 2.965
H -1.320 -0.093 2.433
H 2.635 0.247 3.682
H 2.202 1.023 2.147
H 1.598 1.678 3.681
H 1.711 -1.842 3.253
H 0.014 -1.998 2.685
H 1.002 -1.967 -2.805
H -0.385 -2.509 -1.830
H -2.203 -0.980 -1.323
H -3.333 1.189 -1.770
H 0.201 2.632 -3.697
H 1.323 0.463 -3.264

C=C[C@H](S/C=C/F)c1ccc(OC)cc1, C12H13FOS

Rotational constants (GHz): 1.341, 0.206, 0.197

28
C=C[C@H](S/C=C/F)c1ccc(OC)cc1
C 3.390 -0.082 1.171
C 2.254 0.559 0.898
C 1.365 0.208 -0.251
S 1.412 1.539 -1.521
C 3.115 1.524 -1.929
C 3.483 1.286 -3.183
F 4.766 1.374 -3.560
C -0.078 0.031 0.142
C -0.734 -1.164 -0.113
C -2.068 -1.355 0.248
C -2.759 -0.324 0.874
O -4.058 -0.395 1.267
C -4.740 -1.606 1.006
C -2.113 0.887 1.133
C -0.790 1.059 0.770
H 3.723 -0.914 0.563
H 4.009 0.203 2.009
H 1.938 1.395 1.512
H 1.725 -0.703 -0.729
H 3.850 1.764 -1.173
H 2.818 1.029 -3.994
H -0.202 -1.970 -0.602
H -2.543 -2.300 0.037
H -5.750 -1.466 1.374
H -4.273 -2.442 1.530
H -4.768 -1.820 -0.064
H -2.669 1.677 1.618
H -0.307 2.007 0.967